## Reaction thermochemistry (calculated, gas phase, 298.15 K, machine-learned potential, ±0.6 kcal/mol)

reaction	type	reaction enthalpy (kcal/mol)
OCCC(O)CS + ClCl (chlorine) ⇌ OCC(Cl)C(O)CS + Cl (hydrogen chloride)	chlorination of a saturated carbon	-30.4
C[Si](C)(C)CC(N)=S + C (methane) ⇌ CC[Si](C)(C)C + NC=S	exchange of groups with methane	12.1
CC(=O)OCOC(=O)NCC=O + C#N (hydrogen cyanide) ⇌ CC(=O)OCOC(=O)NCC(O)C#N	addition of hydrogen cyanide to the carbonyl group	-16.7
OCC1C=CC=C1 + O (water) ⇌ OCC1C=CC(O)C1	addition of water to the C=C bond	-7.7
NCC(=C=O)c1ccc(C(F)(F)F)cc1 + ClCl (chlorine) ⇌ NC(Cl)C(=C=O)c1ccc(C(F)(F)F)cc1 + Cl (hydrogen chloride)	chlorination of a saturated carbon	-33.0